**Calculated bond dissociation enthalpy by substituent (isolated molecules, 298.15 K, machine-learned potential, ±1.8 kJ/mol)**

| substituent | molecule | product | bond dissociation enthalpy (kJ/mol) |
| --- | --- | --- | --- |
| chloro | C=C(C)C(C=O)CCl | C=C(C)[CH]CCl + [CH]=O | 287.5 |
| vinyl | C=CCC(C=O)C(=C)C | C=CC[CH]C(=C)C + [CH]=O | 294.1 |
| 4-cyanophenyl | C=C(C)C(C=O)Cc1ccc(C#N)cc1 | C=C(C)[CH]Cc1ccc(C#N)cc1 + [CH]=O | 295.9 |
| amino | C=C(C)C(C=O)CN | C=C(C)[CH]CN + [CH]=O | 295.8 |
| difluoromethyl | C=C(C)C(C=O)CC(F)F | C=C(C)[CH]CC(F)F + [CH]=O | 292.6 |

| substituent | molecule | product | bond dissociation enthalpy (kJ/mol) |
| --- | --- | --- | --- |
| H | CC(N=O)C(=O)O | C[CH]C(=O)O + [N]=O | 123.6 |
| 4-(trifluoromethyl)phenyl | O=NC(Cc1ccc(C(F)(F)F)cc1)C(=O)O | [N]=O + O=C(O)[CH]Cc1ccc(C(F)(F)F)cc1 | 125.8 |
| phenyl | O=NC(Cc1ccccc1)C(=O)O | [N]=O + O=C(O)[CH]Cc1ccccc1 | 128.9 |
| dihydroxyboryl | O=NC(CB(O)O)C(=O)O | [N]=O + O=C(O)[CH]CB(O)O | 109.9 |
| benzyl | O=NC(CCc1ccccc1)C(=O)O | [N]=O + O=C(O)[CH]CCc1ccccc1 | 126.9 |

| substituent | molecule | product | bond dissociation enthalpy (kJ/mol) |
| --- | --- | --- | --- |
| bromo | CCCC#CCBr | CCCC#C[CH]Br + [H] | 368.5 |
| trifluoromethyl | CCCC#CCC(F)(F)F | CCCC#C[CH]C(F)(F)F + [H] | 380.6 |
| dimethylamino | CCCC#CCN(C)C | CCCC#C[CH]N(C)C + [H] | 342.5 |
| cyclopropyl | CCCC#CCC1CC1 | CCCC#C[CH]C1CC1 + [H] | 360.1 |
| acetamido | CCCC#CCNC(C)=O | CCCC#C[CH]NC(C)=O + [H] | 343.7 |